## Geometry and vibrations, calculated (gas phase, Å, at the energy minimum)

### N[C@@]1(C=O)C[C@]23CCO[C@@H](Cl)[C@@H]2S[C@H]3CC[C@H]1CCO, C14H22ClNO3S

Vibrational wavenumbers, cm⁻¹: 42, 51, 63, 75, 85, 105, 143, 149, 167, 179, 222, 231, 237, 244, 258, 280, 283, 287, 316, 321, 332, 348, 373, 419, 443, 455, 470, 494, 513, 518, 567, 601, 626, 683, 734, 763, 789, 804, 831, 854, 879, 884, 902, 904, 912, 939, 948, 959, 972, 999, 1027, 1039, 1048, 1061, 1080, 1090, 1094, 1101, 1112, 1127, 1159, 1178, 1182, 1185, 1198, 1227, 1242, 1248, 1259, 1267, 1286, 1295, 1300, 1303, 1330, 1334, 1340, 1342, 1354, 1362, 1365, 1367, 1386, 1391, 1398, 1404, 1416, 1419, 1454, 1491, 1496, 1506, 1508, 1511, 1525, 1530, 1670, 1779, 2916, 3010, 3014, 3029, 3038, 3043, 3045, 3051, 3055, 3057, 3060, 3081, 3085, 3087, 3109, 3127, 3131, 3133, 3153, 3489, 3561, 3862
Zero-point energy: 223.8 kcal/mol
Entropy at 298.15 K (vibrations below 60 cm^-1 counted as 60): 597.8 J/(mol K)
Rotational constants (GHz): 0.545, 0.177, 0.159

42
N[C@@]1(C=O)C[C@]23CCO[C@@H](Cl)[C@@H]2S[C@H]3CC[C@H]1CCO C14H22ClNO3S
H 4.008 1.571 -2.610
S -0.282 -2.674 2.209
C -2.797 -1.012 2.530
H -2.102 -1.707 -0.965
Cl -3.971 -2.151 3.305
C -1.072 -0.837 0.736
N -0.608 1.908 -0.909
H -1.256 2.524 -0.430
H 1.620 -0.998 -2.213
H -0.041 -0.579 -1.901
H 3.586 -0.099 -2.199
H -1.500 1.231 1.324
C 0.904 -0.810 -1.411
C -0.647 0.573 1.153
C 1.001 2.327 0.922
O 0.771 3.509 0.884
O -3.435 -0.148 1.640
H -4.065 0.182 -0.231
H -1.900 0.050 -1.089
H 5.139 0.816 -0.726
C -1.787 -1.773 1.729
C 2.112 1.376 -1.628
H 2.105 0.170 0.106
H 1.769 1.917 1.606
H 1.738 -2.590 -0.461
C -3.493 -0.594 0.270
H 2.150 2.403 -1.257
C 0.256 -1.643 0.762
H -4.071 -1.519 0.228
H 1.031 -1.012 1.179
C 0.255 1.282 0.087
C 0.768 -2.102 -0.571
H 0.096 -2.806 -1.063
H -0.056 2.524 -1.493
O 4.223 1.070 -0.606
C 3.544 0.938 -1.850
H 1.594 1.397 -2.590
C -2.094 -0.769 -0.406
H -2.397 -0.414 3.343
H -2.359 -2.490 1.140
C 1.365 0.454 -0.646
H -0.100 0.505 2.099

### N[C@@]1(CC(=O)[C@@H]2CO2)CC[C@@H](C#C/C=N/O)[C@@H](S(N)(=O)=O)O1, C12H17N3O6S

Vibrational wavenumbers, cm⁻¹: 16, 21, 30, 45, 61, 87, 94, 106, 127, 134, 145, 166, 182, 207, 234, 250, 258, 265, 278, 325, 343, 368, 389, 406, 425, 429, 444, 451, 471, 482, 483, 489, 499, 506, 534, 569, 581, 613, 639, 673, 720, 767, 778, 826, 848, 877, 893, 895, 899, 922, 938, 939, 960, 978, 998, 1012, 1027, 1055, 1088, 1115, 1126, 1135, 1142, 1158, 1166, 1171, 1188, 1198, 1204, 1219, 1259, 1265, 1278, 1292, 1297, 1330, 1332, 1346, 1359, 1384, 1396, 1407, 1412, 1432, 1439, 1444, 1492, 1509, 1530, 1604, 1651, 1679, 1764, 2307, 3016, 3032, 3055, 3074, 3089, 3100, 3112, 3118, 3124, 3142, 3168, 3218, 3428, 3474, 3559, 3610, 3842
Zero-point energy: 190.8 kcal/mol
Entropy at 298.15 K (vibrations below 60 cm^-1 counted as 60): 646.3 J/(mol K)
Rotational constants (GHz): 0.626, 0.112, 0.103

39
N[C@@]1(CC(=O)[C@@H]2CO2)CC[C@@H](C#C/C=N/O)[C@@H](S(N)(=O)=O)O1 C12H17N3O6S
N -2.148 -0.452 -2.227
H 2.123 -2.120 0.014
C 1.958 -1.508 -0.874
H -4.973 2.508 2.280
C -2.009 1.163 2.106
H 4.697 -3.696 -3.230
C 4.283 -2.160 -1.711
C -2.944 1.792 2.542
O -1.850 1.685 -1.056
C -0.880 0.415 1.566
H -0.024 2.057 0.461
H 1.772 -0.232 1.427
H -2.549 -1.379 -2.193
N -4.130 3.109 4.066
H -5.268 4.146 5.104
C 3.915 -3.232 -2.645
H 2.275 1.055 0.331
O -5.367 3.726 4.246
H -1.953 -1.277 0.753
H 0.171 1.203 -1.558
O 3.976 -3.471 -1.246
C -1.296 -0.486 0.394
C -4.111 2.498 2.940
C 0.301 1.312 1.186
S -2.364 0.366 -0.840
O -0.206 -1.142 -0.197
O 3.627 0.081 -1.585
H 5.322 -1.860 -1.641
H 2.920 -3.247 -3.073
H 0.635 1.848 2.074
H 1.600 0.680 -2.139
N 0.711 0.369 -1.765
H -1.169 -0.439 -2.509
H 1.495 -2.173 -1.607
C 1.428 0.446 0.641
C 0.973 -0.392 -0.553
H -0.531 -0.279 2.338
O -3.712 0.159 -0.423
C 3.302 -1.074 -1.397

### N[C@@]1(CCCC2CCCCC2)CC[C@@H]1S(N)(=O)=O, C13H26N2O2S

Vibrational wavenumbers, cm⁻¹: 25, 44, 49, 76, 85, 99, 131, 168, 174, 192, 202, 227, 234, 243, 266, 273, 305, 328, 338, 384, 395, 425, 430, 439, 447, 465, 512, 519, 538, 585, 605, 643, 745, 751, 786, 798, 805, 841, 860, 880, 895, 904, 907, 925, 933, 940, 945, 964, 982, 1006, 1018, 1041, 1057, 1075, 1080, 1085, 1097, 1113, 1123, 1128, 1154, 1164, 1174, 1180, 1203, 1224, 1232, 1246, 1256, 1269, 1286, 1292, 1301, 1302, 1310, 1320, 1329, 1335, 1354, 1369, 1371, 1378, 1385, 1388, 1394, 1394, 1407, 1418, 1480, 1482, 1487, 1488, 1492, 1492, 1496, 1505, 1509, 1512, 1590, 1650, 2995, 2998, 3002, 3006, 3012, 3016, 3018, 3024, 3034, 3047, 3056, 3067, 3069, 3071, 3075, 3076, 3085, 3088, 3101, 3103, 3133, 3153, 3473, 3537, 3558, 3651
Zero-point energy: 246.7 kcal/mol
Entropy at 298.15 K (vibrations below 60 cm^-1 counted as 60): 583.1 J/(mol K)
Rotational constants (GHz): 0.596, 0.246, 0.207

44
N[C@@]1(CCCC2CCCCC2)CC[C@@H]1S(N)(=O)=O C13H26N2O2S
C -0.487 -2.105 2.158
C 0.585 1.691 -2.860
N 1.971 -2.506 2.281
N -2.569 -0.765 3.090
H -1.686 -2.774 0.469
H 2.199 -0.078 -1.783
H -2.524 -0.301 3.986
C -1.200 -3.195 1.347
H 0.361 -4.120 0.003
C 1.838 0.578 -0.983
H 2.780 -0.400 0.680
H 1.256 0.353 1.085
H 2.249 -1.581 2.590
C 0.835 -2.401 1.379
H -2.089 3.889 -2.697
O -0.344 0.357 2.966
H -1.513 1.565 -3.293
C -0.727 2.327 -3.309
H 2.584 1.372 -0.879
C -1.128 3.474 -2.388
H -1.986 2.267 -0.824
H -1.898 -3.825 1.890
H 1.395 2.424 -2.954
H 2.766 -2.890 1.781
H 0.055 2.049 0.534
H 0.923 3.135 -0.547
C 1.081 -1.577 0.112
H -1.442 3.846 -0.281
H 1.715 -2.189 -0.539
H -0.646 2.677 -4.340
C 0.128 2.380 -0.502
H -0.279 0.466 -1.343
H -3.394 -0.519 2.563
C 0.518 1.215 -1.411
C -1.191 3.009 -0.936
H -0.344 -2.394 3.198
H 0.842 0.853 -3.513
O -1.631 -0.126 0.889
C 1.765 -0.227 0.314
S -1.206 -0.496 2.205
H -0.391 4.278 -2.475
H 0.135 -1.442 -0.415
H 0.500 -4.526 1.736
C 0.196 -3.767 1.018

### N[C@@]1(CCO)C[C@@]2(S)CCC[C@@H]2S1, C9H17NOS2

Vibrational wavenumbers, cm⁻¹: 59, 69, 131, 147, 192, 196, 226, 243, 269, 281, 306, 328, 344, 382, 401, 427, 457, 477, 526, 559, 603, 640, 664, 668, 764, 798, 835, 862, 881, 891, 898, 910, 934, 979, 997, 1007, 1040, 1063, 1070, 1097, 1119, 1123, 1151, 1165, 1179, 1216, 1223, 1241, 1271, 1277, 1287, 1294, 1311, 1329, 1332, 1341, 1365, 1378, 1396, 1470, 1481, 1484, 1489, 1500, 1514, 1523, 1634, 2670, 2990, 2994, 3022, 3024, 3043, 3073, 3081, 3087, 3099, 3100, 3103, 3120, 3136, 3462, 3564, 3692
Zero-point energy: 161.5 kcal/mol
Entropy at 298.15 K (vibrations below 60 cm^-1 counted as 60): 472.5 J/(mol K)
Rotational constants (GHz): 1.283, 0.412, 0.391

30
N[C@@]1(CCO)C[C@@]2(S)CCC[C@@H]2S1 C9H17NOS2
C 0.105 0.031 -1.295
S -0.644 -1.764 1.517
H 1.053 1.289 3.914
H -0.938 -1.840 -1.356
O -1.223 0.059 -4.122
C 0.518 -0.398 1.147
H 0.054 -0.136 4.132
H 1.499 0.485 -2.719
N 0.709 0.943 -2.275
H 1.721 -1.205 2.806
C 1.387 -0.252 2.398
C 0.476 0.533 3.386
H -1.604 0.659 2.692
H 0.220 -1.608 -2.658
C -0.558 -1.110 -2.070
H -0.626 0.729 -3.763
H -1.645 -1.325 0.740
H 1.055 1.775 -1.812
C -0.662 1.182 2.541
H 2.274 0.331 2.142
C -1.677 -0.684 -3.009
H -0.808 2.233 2.779
H 2.012 0.136 -0.275
H 1.428 -1.521 -0.497
H -2.434 -0.123 -2.447
C -0.148 0.974 1.131
C 1.126 -0.506 -0.241
H -2.164 -1.574 -3.405
S -1.174 1.001 -0.350
H 0.668 1.687 0.970

### N[C@@]1(CCO)C[C@]2(S)CCC[C@@H]2S1, C9H17NOS2

Vibrational wavenumbers, cm⁻¹: 15, 54, 125, 148, 187, 204, 219, 243, 264, 277, 331, 346, 359, 374, 400, 420, 463, 473, 484, 525, 602, 662, 690, 705, 789, 841, 854, 869, 888, 892, 904, 921, 941, 961, 992, 1007, 1041, 1050, 1075, 1092, 1110, 1119, 1132, 1175, 1182, 1196, 1232, 1248, 1253, 1272, 1298, 1325, 1330, 1342, 1346, 1353, 1368, 1388, 1401, 1469, 1478, 1487, 1492, 1497, 1512, 1526, 1660, 2688, 2988, 3034, 3034, 3044, 3048, 3051, 3055, 3083, 3091, 3094, 3108, 3114, 3121, 3477, 3563, 3651
Zero-point energy: 161.7 kcal/mol
Entropy at 298.15 K (vibrations below 60 cm^-1 counted as 60): 474.0 J/(mol K)
Rotational constants (GHz): 1.005, 0.439, 0.399

30
N[C@@]1(CCO)C[C@]2(S)CCC[C@@H]2S1 C9H17NOS2
H 2.435 -0.162 1.106
C -2.170 1.194 0.547
H 2.606 1.675 -0.559
C -2.778 0.479 1.758
C -1.706 -0.542 2.130
H 1.670 -1.979 -1.904
S -2.074 -0.413 -1.749
H -2.090 -1.819 0.448
N 1.163 -1.103 -1.856
H 3.089 -1.300 -0.066
H -2.045 -1.312 2.820
C -1.311 0.124 -0.176
C 3.192 0.755 -0.678
H -3.693 -0.039 1.466
H 0.440 1.070 0.581
H 4.156 0.927 -0.201
H -2.922 1.622 -0.112
C -1.322 -1.111 0.765
H -1.886 0.732 -2.418
H -1.522 2.006 0.883
O 3.449 0.500 -2.042
C 2.489 -0.392 0.041
H 0.236 -1.271 -2.229
S 0.292 -1.929 0.660
H 0.292 1.227 -1.170
C 0.153 0.542 -0.332
C 1.072 -0.672 -0.468
H -3.026 1.162 2.568
H -0.841 -0.046 2.575
H 2.650 0.077 -2.388